# Reaction thermochemistry (calculated, isolated molecules, 298.15 K, ±3 kJ/mol)

reaction                                                                                           type                                                   heat of reaction (kJ/mol)  ΔG (kJ/mol)
C=CC1CCC(OC)C1 + bromine, BrBr = COC1CCC(C(Br)CBr)C1                                               addition of bromine to the C=C bond                    -125                       -74
C=CC1CCC(OC)C1 + chlorine, ClCl = C=CC1(Cl)CCC(OC)C1 + hydrogen chloride, Cl                       chlorination of a saturated carbon                     -134                       -129
C=CC1CCC(OC)C1 + hydrogen bromide, Br = COC1CCC(CCBr)C1                                            addition of hydrogen bromide to the C=C bond           -70                        -24
C=CC1CCC(OC)C1 + hydrogen, [H][H] = CCC1CCC(OC)C1                                                  hydrogenation of the C=C bond                          -124                       -87
C=CC1CCC(OC)C1 + water, O = COC1CCC(C(C)O)C1                                                       addition of water to the C=C bond                      -60                        -7
C=CC1CCC(OC)C1 + chlorine, ClCl = C=CC1CCC(OC)C1Cl + hydrogen chloride, Cl                         chlorination of a saturated carbon                     -130                       -128
C=CC1CCC(OC)C1 + hydrogen bromide, Br = COC1CCC(C(C)Br)C1                                          addition of hydrogen bromide to the C=C bond           -83                        -35
C=CC1CCC(OC)C1 + 1,3-butadiene, C=CC=C = COC1CCC(C2CC=CCC2)C1                                      Diels-Alder reaction with 1,3-butadiene                -164                       -102
C=CC1CCC(c2ccccc2)C1 + chlorine, ClCl = C=CC1CCC(c2ccccc2)C1Cl + hydrogen chloride, Cl             chlorination of a saturated carbon                     -132                       -129
C=CC1CCC(c2ccccc2)C1 + hydrogen bromide, Br = CC(Br)C1CCC(c2ccccc2)C1                              addition of hydrogen bromide to the C=C bond           -86                        -36
C=CC1CCC(c2ccccc2)C1 + water, O = CC(O)C1CCC(c2ccccc2)C1                                           addition of water to the C=C bond                      -51                        -1
C=CC1CCC(c2ccccc2)C1 + hydrogen bromide, Br = BrCCC1CCC(c2ccccc2)C1                                addition of hydrogen bromide to the C=C bond           -72                        -23
C=CC1CCC(c2ccccc2)C1 + 1,3-butadiene, C=CC=C = C1=CCC(C2CCC(c3ccccc3)C2)CC1                        Diels-Alder reaction with 1,3-butadiene                -164                       -100
C=CC1CCC(c2ccccc2)C1 + nitric acid, O[N+](=O)[O-] = C=CC1CCC(c2cccc([N+](=O)[O-])c2)C1 + water, O  nitration of the aromatic ring with nitric acid        -131                       -124
C=CC1CCC(c2ccccc2)C1 + methane, C = ethylene, C=C + CC1CCC(c2ccccc2)C1                             exchange of groups with methane                        22                         19
C=CC1CCC(c2ccccc2)C1 + nitric acid, O[N+](=O)[O-] = C=CC1CCC(c2ccccc2[N+](=O)[O-])C1 + water, O    nitration of the aromatic ring with nitric acid        -117                       -108
CC(=O)C1CCC(C(C)C)C1 + methane, C = CC1CCC(C(C)C)C1 + acetaldehyde, CC=O                           exchange of groups with methane                        41                         31
CC(=O)C1CCC(C(C)C)C1 + methylamine, CN = CN=C(C)C1CCC(C(C)C)C1 + water, O                          imine formation with methylamine                       2                          8
CC(=O)C1CCC(C(C)C)C1 + water, O = CC(C)C1CCC(C(C)(O)O)C1                                           hydration of the carbonyl group                        -22                        29
CC(=O)C1CCC(C(C)C)C1 + chlorine, ClCl = CC(=O)C1CCC(Cl)(C(C)C)C1 + hydrogen chloride, Cl           chlorination of a saturated carbon                     -143                       -140
CC(=O)C1CCC(C(C)C)C1 + hydrogen cyanide, C#N = CC(C)C1CCC(C(C)(O)C#N)C1                            addition of hydrogen cyanide to the carbonyl group     -47                        1
CC(=O)C1CCC(C(C)C)C1 + hydroxylamine, NO = CC(=NO)C1CCC(C(C)C)C1 + water, O                        oxime formation                                        -40                        -35
CC(=O)C1CCC(C(C)C)C1 + hydrogen, [H][H] = CC(C)C1CCC(C(C)O)C1                                      hydrogenation of the C=O bond                          -56                        -18
CC(=O)C1CCC(C(C)C)C1 + methanol, CO = COC(C)(O)C1CCC(C(C)C)C1                                      addition of methanol to the carbonyl group             -36                        21
CC(=O)C1CCC(F)C1 + hydrogen cyanide, C#N = CC(O)(C#N)C1CCC(F)C1                                    addition of hydrogen cyanide to the carbonyl group     -45                        4
CC(=O)C1CCC(F)C1 + hydrogen, [H][H] = CC(O)C1CCC(F)C1                                              hydrogenation of the C=O bond                          -54                        -17
CC(=O)C1CCC(F)C1 + methylamine, CN = CN=C(C)C1CCC(F)C1 + water, O                                  imine formation with methylamine                       2                          7
CC(=O)C1CCC(F)C1 + water, O = CC(O)(O)C1CCC(F)C1                                                   hydration of the carbonyl group                        -25                        28
CC(=O)C1CCC(F)C1 + methanol, CO = COC(C)(O)C1CCC(F)C1                                              addition of methanol to the carbonyl group             -33                        24
CC(=O)C1CCC(F)C1 + methane, C = ethane, CC + O=CC1CCC(F)C1                                         exchange of groups with methane                        41                         38
CC(=O)C1CCC(F)C1 + chlorine, ClCl = CC(=O)C1CC(F)C(Cl)C1 + hydrogen chloride, Cl                   chlorination of a saturated carbon                     -122                       -120
CC(=O)C1CCC(F)C1 + hydroxylamine, NO = CC(=NO)C1CCC(F)C1 + water, O                                oxime formation                                        -44                        -36
CC(=O)C1CCC(N)C1 + chlorine, ClCl = CC(=O)C1CC(N)CC1Cl + hydrogen chloride, Cl                     chlorination of a saturated carbon                     -127                       -124
CC(=O)C1CCC(N)C1 + methanol, CO = COC(C)(O)C1CCC(N)C1                                              addition of methanol to the carbonyl group             -51                        11
CC(=O)C1CCC(N)C1 + hydroxylamine, NO = CC(=NO)C1CCC(N)C1 + water, O                                oxime formation                                        -40                        -34
CC(=O)C1CCC(N)C1 + hydrogen, [H][H] = CC(O)C1CCC(N)C1                                              hydrogenation of the C=O bond                          -54                        -16
CC(=O)C1CCC(N)C1 + methylamine, CN = CN=C(C)C1CCC(N)C1 + water, O                                  imine formation with methylamine                       7                          11
CC(=O)C1CCC(N)C1 + methane, C = ethane, CC + NC1CCC(C=O)C1                                         exchange of groups with methane                        38                         36
CC(=O)C1CCC(N)C1 + hydrogen cyanide, C#N = CC(O)(C#N)C1CCC(N)C1                                    addition of hydrogen cyanide to the carbonyl group     -50                        0
CC(=O)C1CCC(N)C1 + chlorine, ClCl = CC(=O)C1CCC(N)(Cl)C1 + hydrogen chloride, Cl                   chlorination of a saturated carbon                     -155                       -152
CC(=O)NC1CCC(C(F)(F)F)C1 + methane, C = CC(=O)NC1CCC(C)C1 + fluoroform, FC(F)F                     exchange of groups with methane                        47                         35
CC(=O)NC1CCC(C(F)(F)F)C1 + chlorine, ClCl = CC(=O)NC1CC(C(F)(F)F)CC1Cl + hydrogen chloride, Cl     chlorination of a saturated carbon                     -131                       -129
CC(=O)NC1CCC(C(F)(F)F)C1 + chlorine, ClCl = CC(=O)NC1CC(Cl)C(C(F)(F)F)C1 + hydrogen chloride, Cl   chlorination of a saturated carbon                     -119                       -117
CC(=O)NC1CCC(C(F)(F)F)C1 + water, O = acetic acid, CC(=O)O + NC1CCC(C(F)(F)F)C1                    hydrolysis of the C(=O)-N bond                         21                         15
CC(=O)NC1CCC(C(F)(F)F)C1 + methane, C = ethane, CC + O=CNC1CCC(C(F)(F)F)C1                         exchange of groups with methane                        37                         37
CC(=O)NC1CCC(C=O)C1 + chlorine, ClCl = O=CC1CCC(NC(=O)CCl)C1 + hydrogen chloride, Cl               chlorination of a saturated carbon                     -111                       -106
CC(=O)NC1CCC(C=O)C1 + hydrogen peroxide, OO = CC(=O)NC1CCC(C(=O)O)C1 + water, O                    oxidation of the C(=O)-H group with hydrogen peroxide  -372                       -365
CC(=O)NC1CCC(C=O)C1 + water, O = acetic acid, CC(=O)O + NC1CCC(C=O)C1                              hydrolysis of the C(=O)-N bond                         27                         21
CC(=O)NC1CCC(C=O)C1 + chlorine, ClCl = CC(=O)NC1CCC(C=O)C1Cl + hydrogen chloride, Cl               chlorination of a saturated carbon                     -118                       -116
CC(=O)NC1CCC(C=O)C1 + methanol, CO = COC(O)C1CCC(NC(C)=O)C1                                        addition of methanol to the carbonyl group             -42                        12
CC(=O)NC1CCC(C=O)C1 + water, O = CC(=O)NC1CCC(C(O)O)C1                                             hydration of the carbonyl group                        -25                        24
CC(=O)NC1CCC(C=O)C1 + hydrogen, [H][H] = CC(=O)NC1CCC(CO)C1                                        hydrogenation of the C=O bond                          -71                        -34
CC(=O)NC1CCC(C=O)C1 + methylamine, CN = CN=CC1CCC(NC(C)=O)C1 + water, O                            imine formation with methylamine                       -23                        -17
CC(=O)NC1CCC(F)C1 + chlorine, ClCl = CC(=O)NC1CC(F)CC1Cl + hydrogen chloride, Cl                   chlorination of a saturated carbon                     -126                       -123
CC(=O)NC1CCC(F)C1 + chlorine, ClCl = O=C(CCl)NC1CCC(F)C1 + hydrogen chloride, Cl                   chlorination of a saturated carbon                     -112                       -108
CC(=O)NC1CCC(F)C1 + methane, C = ethane, CC + O=CNC1CCC(F)C1                                       exchange of groups with methane                        37                         36
CC(=O)NC1CCC(F)C1 + water, O = acetic acid, CC(=O)O + NC1CCC(F)C1                                  hydrolysis of the C(=O)-N bond                         28                         21